Bond strengths (computed, gas phase, 298.15 K, some bonds left out, machine-learned potential, ±0.02 eV)

**Cc1ccc(C(C)C)c(C#N)c1**

{"bond": "C-C", "radicals_formed": "Cc1c[c]c(C(C)C)cc1 + [C]#N", "bond_dissociation_enthalpy_ev": 5.810}
{"bond": "C-H", "radicals_formed": "Cc1[c]c(C#N)c(C(C)C)cc1 + hydrogen atom, [H]", "bond_dissociation_enthalpy_ev": 4.944}
{"bond": "C-H", "radicals_formed": "Cc1[c]cc(C(C)C)c(C#N)c1 + hydrogen atom, [H]", "bond_dissociation_enthalpy_ev": 4.876}
{"bond": "C-H", "radicals_formed": "Cc1c[c]c(C(C)C)c(C#N)c1 + hydrogen atom, [H]", "bond_dissociation_enthalpy_ev": 4.872}
{"bond": "C-C", "radicals_formed": "methyl radical, [CH3] + CC(C)c1cc[c]cc1C#N", "bond_dissociation_enthalpy_ev": 4.523}
{"bond": "C-C", "radicals_formed": "Cc1cc[c]c(C#N)c1 + isopropyl radical, C[CH]C", "bond_dissociation_enthalpy_ev": 4.486}
{"bond": "C-H", "radicals_formed": "[CH2]C(C)c1ccc(C)cc1C#N + hydrogen atom, [H]", "bond_dissociation_enthalpy_ev": 4.396}
{"bond": "C-H", "radicals_formed": "[CH2]c1ccc(C(C)C)c(C#N)c1 + hydrogen atom, [H]", "bond_dissociation_enthalpy_ev": 3.898}
{"bond": "C-H", "radicals_formed": "C[C](C)c1ccc(C)cc1C#N + hydrogen atom, [H]", "bond_dissociation_enthalpy_ev": 3.843}
{"bond": "C-C", "radicals_formed": "C[CH]c1ccc(C)cc1C#N + methyl radical, [CH3]", "bond_dissociation_enthalpy_ev": 3.283}

**NC(Cl)C(=O)OCS**

{"bond": "N-H", "radicals_formed": "[NH]C(Cl)C(=O)OCS + hydrogen atom, [H]", "bond_dissociation_enthalpy_ev": 4.613}
{"bond": "C-O", "radicals_formed": "NC(Cl)[C]=O + [O]CS", "bond_dissociation_enthalpy_ev": 4.354}
{"bond": "C-H", "radicals_formed": "NC(Cl)C(=O)O[CH]S + hydrogen atom, [H]", "bond_dissociation_enthalpy_ev": 4.214}
{"bond": "S-H", "radicals_formed": "NC(Cl)C(=O)OC[S] + hydrogen atom, [H]", "bond_dissociation_enthalpy_ev": 3.813}
{"bond": "C-C", "radicals_formed": "N[CH]Cl + O=[C]OCS", "bond_dissociation_enthalpy_ev": 3.783}
{"bond": "C-O", "radicals_formed": "NC(Cl)C([O])=O + [CH2]S", "bond_dissociation_enthalpy_ev": 3.732}
{"bond": "C-H", "radicals_formed": "N[C](Cl)C(=O)OCS + hydrogen atom, [H]", "bond_dissociation_enthalpy_ev": 3.688}
{"bond": "C-N", "radicals_formed": "amino radical, [NH2] + O=C([CH]Cl)OCS", "bond_dissociation_enthalpy_ev": 3.609}
{"bond": "C-S", "radicals_formed": "[CH2]OC(=O)C(N)Cl + sulfanyl radical, [SH]", "bond_dissociation_enthalpy_ev": 3.237}
{"bond": "C-Cl", "radicals_formed": "N[CH]C(=O)OCS + chlorine atom, [Cl]", "bond_dissociation_enthalpy_ev": 2.850}

**Nc1cccnc1F**

{"bond": "C-F", "radicals_formed": "Nc1[c]nccc1 + fluorine atom, [F]", "bond_dissociation_enthalpy_ev": 5.448}
{"bond": "C-H", "radicals_formed": "Nc1c[c]cnc1F + hydrogen atom, [H]", "bond_dissociation_enthalpy_ev": 4.950}
{"bond": "C-H", "radicals_formed": "Nc1[c]ccnc1F + hydrogen atom, [H]", "bond_dissociation_enthalpy_ev": 4.923}
{"bond": "C-H", "radicals_formed": "Nc1cc[c]nc1F + hydrogen atom, [H]", "bond_dissociation_enthalpy_ev": 4.772}
{"bond": "C-N", "radicals_formed": "amino radical, [NH2] + Fc1[c]cccn1", "bond_dissociation_enthalpy_ev": 4.609}
{"bond": "N-H", "radicals_formed": "[NH]c1cccnc1F + hydrogen atom, [H]", "bond_dissociation_enthalpy_ev": 3.962}

**CCCC(=O)OO[N+](=O)[O-]**

{"bond": "C-H", "radicals_formed": "[CH2]CCC(=O)OO[N+](=O)[O-] + hydrogen atom, [H]", "bond_dissociation_enthalpy_ev": 4.422}
{"bond": "C-H", "radicals_formed": "C[CH]CC(=O)OO[N+](=O)[O-] + hydrogen atom, [H]", "bond_dissociation_enthalpy_ev": 4.319}
{"bond": "C-H", "radicals_formed": "CC[CH]C(=O)OO[N+](=O)[O-] + hydrogen atom, [H]", "bond_dissociation_enthalpy_ev": 4.100}
{"bond": "C-C", "radicals_formed": "methyl radical, [CH3] + [CH2]CC(=O)OO[N+](=O)[O-]", "bond_dissociation_enthalpy_ev": 3.929}
{"bond": "C-C", "radicals_formed": "ethyl radical, [CH2]C + [CH2]C(=O)OO[N+](=O)[O-]", "bond_dissociation_enthalpy_ev": 3.756}
{"bond": "O-O", "radicals_formed": "CCCC([O])=O + [O][N+](=O)[O-]", "bond_dissociation_enthalpy_ev": 1.332}
{"bond": "N-O", "radicals_formed": "CCCC(=O)O[O] + O=[N+][O-]", "bond_dissociation_enthalpy_ev": 1.246}

**CC(=O)NCC=COC(C)=O**

{"bond": "C-H", "radicals_formed": "CC(=O)NCC=[C]OC(C)=O + hydrogen atom, [H]", "bond_dissociation_enthalpy_ev": 4.877}
{"bond": "C-H", "radicals_formed": "CC(=O)NC[C]=COC(C)=O + hydrogen atom, [H]", "bond_dissociation_enthalpy_ev": 4.849}
{"bond": "N-H", "radicals_formed": "CC(=O)[N]CC=COC(C)=O + hydrogen atom, [H]", "bond_dissociation_enthalpy_ev": 4.695}
{"bond": "C-O", "radicals_formed": "[CH]=CCNC(C)=O + CC([O])=O", "bond_dissociation_enthalpy_ev": 4.342}
{"bond": "C-H", "radicals_formed": "[CH2]C(=O)NCC=COC(C)=O + hydrogen atom, [H]", "bond_dissociation_enthalpy_ev": 4.274}
{"bond": "C-H", "radicals_formed": "[CH2]C(=O)OC=CCNC(C)=O + hydrogen atom, [H]", "bond_dissociation_enthalpy_ev": 4.261}
{"bond": "C-N", "radicals_formed": "acetyl radical, C[C]=O + CC(=O)OC=CC[NH]", "bond_dissociation_enthalpy_ev": 4.211}
{"bond": "C-C", "radicals_formed": "[CH2]NC(C)=O + [CH]=COC(C)=O", "bond_dissociation_enthalpy_ev": 4.191}
{"bond": "C-C", "radicals_formed": "CC(=O)NCC=CO[C]=O + methyl radical, [CH3]", "bond_dissociation_enthalpy_ev": 4.097}
{"bond": "C-C", "radicals_formed": "methyl radical, [CH3] + CC(=O)OC=CCN[C]=O", "bond_dissociation_enthalpy_ev": 3.826}
{"bond": "C-N", "radicals_formed": "CC([NH])=O + [CH2]C=COC(C)=O", "bond_dissociation_enthalpy_ev": 3.443}
{"bond": "C-H", "radicals_formed": "CC(=O)N[CH]C=COC(C)=O + hydrogen atom, [H]", "bond_dissociation_enthalpy_ev": 3.417}
{"bond": "C-O", "radicals_formed": "CC(=O)NCC=C[O] + acetyl radical, C[C]=O", "bond_dissociation_enthalpy_ev": 3.161}

**CC(=O)NN1CCC(C(N)=O)CC1**

{"bond": "N-H", "radicals_formed": "CC(=O)NN1CCC(C([NH])=O)CC1 + hydrogen atom, [H]", "bond_dissociation_enthalpy_ev": 4.865}
{"bond": "C-H", "radicals_formed": "CC(=O)NN1C[CH]C(C(N)=O)CC1 + hydrogen atom, [H]", "bond_dissociation_enthalpy_ev": 4.372}
{"bond": "C-N", "radicals_formed": "CC(=O)NN1CCC([C]=O)CC1 + amino radical, [NH2]", "bond_dissociation_enthalpy_ev": 4.287}
{"bond": "C-H", "radicals_formed": "[CH2]C(=O)NN1CCC(C(N)=O)CC1 + hydrogen atom, [H]", "bond_dissociation_enthalpy_ev": 4.260}
{"bond": "C-H", "radicals_formed": "CC(=O)NN1[CH]CC(C(N)=O)CC1 + hydrogen atom, [H]", "bond_dissociation_enthalpy_ev": 4.060}
{"bond": "C-H", "radicals_formed": "CC(=O)NN1CC[C](C(N)=O)CC1 + hydrogen atom, [H]", "bond_dissociation_enthalpy_ev": 4.056}
{"bond": "C-C", "radicals_formed": "methyl radical, [CH3] + NC(=O)C1CCN(N[C]=O)CC1", "bond_dissociation_enthalpy_ev": 3.786}
{"bond": "C-C", "radicals_formed": "CC(=O)NN1CC[CH]CC1 + N[C]=O", "bond_dissociation_enthalpy_ev": 3.739}
{"bond": "N-H", "radicals_formed": "CC(=O)[N]N1CCC(C(N)=O)CC1 + hydrogen atom, [H]", "bond_dissociation_enthalpy_ev": 3.678}
{"bond": "C-N", "radicals_formed": "acetyl radical, C[C]=O + [NH]N1CCC(C(N)=O)CC1", "bond_dissociation_enthalpy_ev": 3.338}
{"bond": "N-N", "radicals_formed": "CC([NH])=O + NC(=O)C1CC[N]CC1", "bond_dissociation_enthalpy_ev": 3.155}

**O=C(O)OC1CCCC1**

{"bond": "C-O", "radicals_formed": "O=[C]OC1CCCC1 + hydroxyl radical, [OH]", "bond_dissociation_enthalpy_ev": 4.834}
{"bond": "O-H", "radicals_formed": "[O]C(=O)OC1CCCC1 + hydrogen atom, [H]", "bond_dissociation_enthalpy_ev": 4.759}
{"bond": "C-O", "radicals_formed": "O=[C]O + [O]C1CCCC1", "bond_dissociation_enthalpy_ev": 4.414}
{"bond": "C-H", "radicals_formed": "O=C(O)O[C]1CCCC1 + hydrogen atom, [H]", "bond_dissociation_enthalpy_ev": 4.317}
{"bond": "C-H", "radicals_formed": "O=C(O)OC1[CH]CCC1 + hydrogen atom, [H]", "bond_dissociation_enthalpy_ev": 4.205}
{"bond": "C-H", "radicals_formed": "O=C(O)OC1C[CH]CC1 + hydrogen atom, [H]", "bond_dissociation_enthalpy_ev": 4.191}
{"bond": "C-O", "radicals_formed": "[O]C(=O)O + [CH]1CCCC1", "bond_dissociation_enthalpy_ev": 3.882}

**COC(=O)C1CN(C(C)C)CCO1**

{"bond": "C-H", "radicals_formed": "[CH2]C(C)N1CCOC(C(=O)OC)C1 + hydrogen atom, [H]", "bond_dissociation_enthalpy_ev": 4.406}
{"bond": "C-H", "radicals_formed": "[CH2]OC(=O)C1CN(C(C)C)CCO1 + hydrogen atom, [H]", "bond_dissociation_enthalpy_ev": 4.341}
{"bond": "C-O", "radicals_formed": "methoxy radical, C[O] + CC(C)N1CCOC([C]=O)C1", "bond_dissociation_enthalpy_ev": 4.297}
{"bond": "C-H", "radicals_formed": "COC(=O)C1CN(C(C)C)C[CH]O1 + hydrogen atom, [H]", "bond_dissociation_enthalpy_ev": 4.226}
{"bond": "C-H", "radicals_formed": "COC(=O)C1[CH]N(C(C)C)CCO1 + hydrogen atom, [H]", "bond_dissociation_enthalpy_ev": 4.025}
{"bond": "C-H", "radicals_formed": "COC(=O)C1CN(C(C)C)[CH]CO1 + hydrogen atom, [H]", "bond_dissociation_enthalpy_ev": 4.021}
{"bond": "C-H", "radicals_formed": "COC(=O)C1CN([C](C)C)CCO1 + hydrogen atom, [H]", "bond_dissociation_enthalpy_ev": 4.018}
{"bond": "C-C", "radicals_formed": "CO[C]=O + CC(C)N1C[CH]OCC1", "bond_dissociation_enthalpy_ev": 3.859}
{"bond": "C-O", "radicals_formed": "methyl radical, [CH3] + CC(C)N1CCOC(C([O])=O)C1", "bond_dissociation_enthalpy_ev": 3.787}
{"bond": "C-C", "radicals_formed": "C[CH]N1CCOC(C(=O)OC)C1 + methyl radical, [CH3]", "bond_dissociation_enthalpy_ev": 3.571}
{"bond": "C-N", "radicals_formed": "COC(=O)C1C[N]CCO1 + isopropyl radical, C[CH]C", "bond_dissociation_enthalpy_ev": 3.436}